**Reaction enthalpies from bond strengths (calculated, isolated molecules, 298.15 K, bond dissociation enthalpies in kcal/mol, ±0.5 kcal/mol)**

O=C(O)C=CC=Cc1cccs1 + [H][H] (hydrogen) → C=CC=CC(=O)O + c1ccsc1 (thiophene): ΔH -0.9 kcal/mol
  broken: C-C in O=C(O)C=CC=Cc1cccs1 125.1, H-H in [H][H] (hydrogen) 104.1
  formed: C-H in C=CC=CC(=O)O 112.2, C-H in c1ccsc1 (thiophene) 117.9

O=CC=CC=CC1CO1 + ClCl (chlorine) → O=CC=CCl + ClC=CC1CO1: ΔH -13.2 kcal/mol
  broken: C-C in O=CC=CC=CC1CO1 119.8, Cl-Cl in ClCl (chlorine) 57.8
  formed: C-Cl in O=CC=CCl 95.1, C-Cl in ClC=CC1CO1 95.7

O=CC=CC=CCCO + OO (hydrogen peroxide) → OCCO (ethylene glycol) + O=CC=CC=CO: ΔH -53.7 kcal/mol
  broken: C-C in O=CC=CC=CCCO 103.3, O-O in OO (hydrogen peroxide) 50.1
  formed: C-O in OCCO (ethylene glycol) 95.7, C-O in O=CC=CC=CO 111.4

O=CC=CC=COc1ccccc1 + O (water) → OC=COc1ccccc1 + C=CC=O (acrolein): ΔH 17.3 kcal/mol
  broken: C-C in O=CC=CC=COc1ccccc1 122.2, O-H in O (water) 118.6
  formed: C-O in OC=COc1ccccc1 111.6, C-H in C=CC=O (acrolein) 111.9

O=CC=CC=Cc1ccncc1 + BrBr (bromine) → O=CC=CBr + BrC=Cc1ccncc1: ΔH 5.2 kcal/mol
  broken: C-C in O=CC=CC=Cc1ccncc1 119.1, Br-Br in BrBr (bromine) 46.0
  formed: C-Br in O=CC=CBr 80.2, C-Br in BrC=Cc1ccncc1 79.7